Geometry, calculated (isolated molecules, Å, at the energy minimum)

35
C15H13FN2O2S2
C 0.4969 -1.4317 -1.4666
H -0.8564 -0.0458 0.9074
H -1.5814 -0.1256 -1.0405
O -1.5206 1.8735 0.4519
C 0.6907 1.8041 -0.6171
C 2.8165 0.8058 -1.1327
H -0.1738 1.2506 1.8927
C 1.4351 0.8293 -1.2753
C -0.7615 -3.6333 1.1107
C -1.3546 0.7450 -1.6618
H -3.0937 0.3364 1.9221
F -1.3207 -2.5327 1.5860
H -2.2716 1.0659 -2.1469
C 0.4674 -4.8901 -0.3149
H -0.5796 3.5870 1.0397
H -2.4375 1.6649 2.8861
C -2.1977 0.7163 2.4088
C -0.8094 1.8711 -0.7819
C 0.0293 -3.6101 -0.0756
H -1.0444 2.8370 -1.2360
N 3.4906 1.6721 -0.3770
C 0.7370 -0.1644 -2.1776
H 1.3680 -0.3634 -3.0436
N -0.9328 -4.7594 1.7285
O -0.4586 0.3841 -2.6984
S 0.6565 4.1052 0.9802
H 3.3404 3.3044 0.8658
C -1.0875 0.8984 1.4049
S -0.1192 -5.9244 0.8962
C 2.7826 2.6072 0.2522
H 3.4049 0.0568 -1.6499
C 1.3947 2.7344 0.1562
H -1.8913 0.0077 3.1764
C 0.2947 -2.4464 -0.8421
H 1.0870 -5.2301 -1.1278
SMILES: CCO[C@@H]1CO[C@H](C#Cc2csnc2F)c2cncc(S)c21

23
C6H13N3O
C -0.6867 0.9222 -1.4505
H -2.3417 -1.0530 -0.4185
H -0.6296 1.9829 -1.7064
H 3.4468 -0.5143 2.9003
C 1.1150 0.4907 1.8710
H 1.9336 1.1694 2.1137
C -2.0730 0.3986 -1.8105
H -2.8302 1.0302 -1.3431
N 0.4020 0.2256 -2.1299
H 1.4165 0.4159 -0.2576
H 0.1578 -0.7592 -2.1682
H -2.1896 0.4614 -2.8929
N -2.1601 -1.0065 -1.4137
H 2.9261 -2.2866 2.9386
H -2.9350 -1.4604 -1.8750
O -1.4562 1.0125 0.8271
H 0.2361 0.7930 2.4392
C 1.5018 -0.9173 2.2042
H 0.4787 0.5497 -3.0839
C 2.6867 -1.2598 2.7051
H 0.7522 -1.6753 2.0065
C -0.5081 0.8512 0.0695
N 0.7568 0.6292 0.4749
SMILES: C=CCNC(=O)[C@@H](N)CN

26
C11H12N2S
C -2.3707 0.3906 -0.9684
C -1.3514 0.7394 -0.0261
H -3.2417 0.8108 2.7844
H 1.3520 -1.5040 -0.8299
C -2.9718 0.6974 1.7441
C -0.1242 0.8823 -0.6708
C 2.1624 -1.0434 -0.2717
H -4.4707 -0.0670 -1.2453
H 1.2241 -0.3031 1.3538
H 3.5544 -1.3133 -1.9848
H 1.9084 1.5280 -0.8130
H -4.9967 0.2008 1.1567
C -3.9860 0.3468 0.8021
S -0.3813 0.5740 -2.3118
C -3.7086 0.1951 -0.5263
C 3.2887 -1.9373 0.1404
H 3.7583 -1.7109 1.0849
H 1.0946 1.9752 0.6780
H -0.9165 1.1654 2.0686
N -1.9785 0.2700 -2.2460
H 3.2237 -2.9837 -0.1141
C 1.2136 1.1732 -0.0515
H 4.0788 -0.0707 -0.7491
C 3.4836 -0.9427 -0.9741
N 1.8344 0.0341 0.6191
C -1.6790 0.8933 1.3507
SMILES: c1ccc2c(CNC3CC3)snc2c1

23
C7H12O4
O -0.0751 0.8640 1.4690
C -0.7021 -1.5874 -1.8757
O 0.9632 0.7411 -0.5342
O -1.5374 -2.5503 -1.2813
H 1.4023 3.1121 0.6891
H 1.0342 1.2319 3.1061
C 1.3269 3.7813 2.6813
H 1.9803 0.8197 1.6549
O -1.1913 0.1326 -0.2193
H 0.3162 -1.6550 -1.4794
C 1.2964 2.8474 1.7333
H -1.6931 -4.5307 -0.9230
H 1.2224 3.5229 3.7270
H -0.6518 -1.7389 -2.9621
C -1.0032 -3.8469 -1.4079
H -0.0245 -3.9181 -0.9241
H -2.3366 -0.2147 -1.8289
C -1.2736 -0.2212 -1.6070
C 1.1396 1.3954 2.0374
H -0.7555 0.5267 -2.2029
H 1.4630 4.8250 2.4393
C -0.0057 0.5929 0.1682
H -0.8946 -4.1300 -2.4597
SMILES: C=CCOC(=O)OCCOC

25
C9H16
H 0.3030 0.6795 2.6786
H -0.1353 -1.7501 -1.6288
C 2.1315 0.2407 1.6404
H -0.7478 -0.9542 -3.0707
H -1.2452 1.0842 -1.8194
C -0.4017 0.5660 0.0577
H -2.3940 -1.4093 -0.4901
C -0.2604 -0.7805 -2.1113
H 2.8903 1.7074 0.1525
H 0.3468 -1.4135 0.4710
C -1.1019 0.1580 -1.2523
H 0.8537 2.0031 -1.0663
H 2.7065 0.7372 2.4242
H -1.0870 -0.9882 1.3942
H 0.8579 -0.9740 2.8923
H -3.0096 -0.6071 -1.9290
C 0.7597 -0.1693 2.1629
H 2.7060 -0.6486 1.3613
C 0.8757 1.3072 -0.2335
C -0.1427 -0.5992 1.0120
H -3.0854 0.2099 -0.3663
H 0.7305 -0.3694 -2.3020
H -1.0837 1.2636 0.5620
C 2.0102 1.1511 0.4525
C -2.4771 -0.4446 -0.9919
SMILES: CC(C)[C@@H]1C=CCCC1

20
C7H9N3O
H -1.7805 2.2140 -0.9929
C 0.9003 -0.8714 -0.2446
H 0.4865 0.8679 2.2312
C -0.5762 -0.8565 -0.3277
H -2.4487 1.1026 0.8923
C -0.8822 -0.1702 1.0818
N 2.7625 -0.4444 0.9170
C -1.1638 0.1271 -1.3490
H -1.0217 -1.8479 -0.3949
N 0.3999 -0.0611 1.8410
C 3.0259 -0.9556 -0.2478
H -1.5873 -0.7456 1.6762
H -0.0914 1.8632 -0.6329
O 1.9530 -1.2604 -1.0278
C -1.1035 1.4583 -0.6021
H -2.2013 -0.1311 -1.5671
C 1.3841 -0.3934 0.9059
H -0.6053 0.1282 -2.2839
N -1.4435 1.1413 0.7915
H 3.9933 -1.1650 -0.6663
SMILES: c1nc2c(o1)[C@@H]1CCN[C@@H]1N2